Calculated geometry and vibrations (gas phase, Å, at the energy minimum):

**COC/C=N\CF, C4H8FNO**

15
COC/C=N\CF C4H8FNO
C 2.0922 0.3562 1.6464
O 1.4831 -0.5388 0.7451
C 0.3038 0.0069 0.2002
C -0.2720 -1.0586 -0.6989
N -1.3162 -1.0495 -1.4172
C -2.2034 0.0465 -1.5232
F -1.8573 1.1827 -0.7875
H 2.3613 1.2936 1.1512
H 2.9911 -0.1229 2.0214
H 1.4265 0.5832 2.4843
H -0.4056 0.2677 0.9919
H 0.5202 0.9202 -0.3613
H 0.3190 -1.9713 -0.7098
H -2.2564 0.3505 -2.5670
H -3.1863 -0.2663 -1.1755

Harmonic vibrations (cm^-1): 69, 102, 130, 150, 238, 252, 410, 425, 446, 726, 811, 987, 997, 1036, 1066, 1082, 1110, 1176, 1189, 1238, 1267, 1298, 1371, 1416, 1429, 1479, 1499, 1501, 1503, 1519, 1754, 2998, 3010, 3048, 3057, 3073, 3124, 3127, 3147
Zero-point energy: 77.6 kcal/mol
Entropy at 298.15 K (vibrations below 60 cm^-1 counted as 60): 370.1 J/(mol K)
Rotational constants (GHz): 6.191, 1.315, 1.108

**COC/C=N/CN, C4H10N2O**

17
COC/C=N/CN C4H10N2O
C -3.1164 -1.0786 -0.2860
O -1.7138 -1.1407 -0.1691
C -1.1135 0.0846 -0.5210
C 0.3671 -0.0751 -0.3993
N 1.0960 0.8610 0.0443
C 2.5340 0.6078 0.0931
N 3.1054 0.8501 1.3959
H -3.5341 -0.3152 0.3768
H -3.4160 -0.8515 -1.3138
H -3.5085 -2.0509 -0.0041
H -1.3708 0.3458 -1.5569
H -1.4474 0.8988 0.1283
H 0.7741 -1.0390 -0.7260
H 3.0057 1.2829 -0.6198
H 2.7650 -0.4207 -0.2038
H 2.9023 1.7984 1.6836
H 2.6709 0.2422 2.0778

Harmonic vibrations (cm^-1): 45, 80, 118, 146, 219, 234, 297, 352, 405, 515, 565, 873, 886, 934, 985, 1035, 1067, 1128, 1154, 1180, 1190, 1234, 1237, 1258, 1350, 1393, 1399, 1420, 1480, 1500, 1503, 1506, 1521, 1674, 1729, 2971, 2997, 3007, 3022, 3046, 3055, 3092, 3145, 3507, 3590
Zero-point energy: 93.0 kcal/mol
Entropy at 298.15 K (vibrations below 60 cm^-1 counted as 60): 383.4 J/(mol K)
Rotational constants (GHz): 11.085, 0.885, 0.869

**COC/C=N/CO, C4H9NO2**

16
COC/C=N/CO C4H9NO2
C -2.1480 0.9494 -0.7330
O -2.1660 -0.4601 -0.6181
C -0.8984 -1.0232 -0.8714
C 0.0652 -0.7389 0.2427
N 1.2410 -0.3243 0.0149
C 2.0997 -0.1102 1.1619
O 2.6572 1.1767 1.1134
H -1.8512 1.2525 -1.7408
H -3.1570 1.2965 -0.5335
H -1.4613 1.4060 -0.0160
H -1.0556 -2.0994 -0.9488
H -0.4740 -0.6586 -1.8114
H -0.3106 -0.9058 1.2589
H 1.5600 -0.1738 2.1100
H 2.8757 -0.8799 1.1377
H 3.0234 1.2930 0.2334

Harmonic vibrations (cm^-1): 40, 94, 118, 157, 204, 240, 300, 386, 447, 537, 561, 884, 964, 1005, 1040, 1084, 1119, 1123, 1171, 1187, 1227, 1252, 1307, 1352, 1375, 1404, 1439, 1479, 1493, 1502, 1516, 1526, 1729, 3006, 3013, 3021, 3027, 3063, 3067, 3094, 3148, 3832
Zero-point energy: 85.1 kcal/mol
Entropy at 298.15 K (vibrations below 60 cm^-1 counted as 60): 380.5 J/(mol K)
Rotational constants (GHz): 6.209, 1.146, 1.031

**COC/C=N\CO, C4H9NO2**

16
COC/C=N\CO C4H9NO2
C -0.4841 1.8422 0.3144
O -1.1316 0.6266 -0.0168
C -0.8760 -0.3983 0.9278
C 0.5810 -0.8280 1.0015
N 1.4147 -1.0479 0.0715
C 1.0827 -0.9822 -1.3389
O -0.2380 -1.2553 -1.7232
H -0.7902 2.1809 1.3072
H -0.7888 2.5753 -0.4256
H 0.6024 1.7324 0.2945
H -1.5062 -1.2400 0.6476
H -1.1770 -0.0537 1.9218
H 0.9679 -0.9334 2.0144
H 1.6974 -1.7330 -1.8279
H 1.4153 0.0022 -1.6874
H -0.7694 -0.4879 -1.4808

Harmonic vibrations (cm^-1): 67, 120, 139, 200, 249, 287, 382, 408, 589, 698, 740, 846, 848, 966, 986, 1037, 1081, 1103, 1156, 1189, 1226, 1281, 1325, 1391, 1400, 1423, 1455, 1477, 1494, 1499, 1502, 1520, 1718, 3005, 3013, 3020, 3077, 3087, 3114, 3119, 3152, 3738
Zero-point energy: 86.0 kcal/mol
Entropy at 298.15 K (vibrations below 60 cm^-1 counted as 60): 363.6 J/(mol K)
Rotational constants (GHz): 3.810, 2.135, 1.830

**COC/C=N/COC, C5H11NO2**

19
COC/C=N/COC C5H11NO2
C 1.1305 2.8922 -0.2329
O 2.1876 1.9568 -0.2765
C 1.8508 0.8180 -1.0392
C 0.8026 -0.0208 -0.3675
N -0.1853 -0.4614 -1.0309
C -1.1547 -1.2858 -0.3712
O -0.8847 -1.4937 0.9934
C -1.8666 -2.3135 1.5858
H 1.4894 3.7519 0.3245
H 0.8447 3.2059 -1.2412
H 0.2482 2.4832 0.2664
H 2.7703 0.2394 -1.1317
H 1.5026 1.0938 -2.0390
H 0.9418 -0.2292 0.6933
H -2.1321 -0.8046 -0.4911
H -1.1875 -2.2463 -0.8981
H -2.8568 -1.8530 1.5220
H -1.9041 -3.2949 1.1039
H -1.5969 -2.4381 2.6298

Harmonic vibrations (cm^-1): 48, 66, 93, 122, 173, 208, 237, 263, 321, 375, 398, 515, 653, 862, 962, 1002, 1028, 1092, 1103, 1123, 1151, 1174, 1187, 1191, 1228, 1234, 1292, 1306, 1355, 1399, 1422, 1478, 1482, 1493, 1501, 1502, 1506, 1516, 1522, 1726, 2991, 3000, 3002, 3024, 3024, 3056, 3061, 3089, 3102, 3144, 3146
Zero-point energy: 102.9 kcal/mol
Entropy at 298.15 K (vibrations below 60 cm^-1 counted as 60): 409.9 J/(mol K)
Rotational constants (GHz): 4.974, 0.812, 0.773

**COC/C=N/COC(C)=O, C6H11NO3**

21
COC/C=N/COC(C)=O C6H11NO3
C 1.8928 -1.8191 0.8965
O 0.9224 -2.3809 1.7631
C 0.0261 -1.4066 2.2445
C -0.8358 -0.8694 1.1414
N -1.0331 0.3755 0.9987
C -1.8875 0.7537 -0.1021
O -1.2276 1.7328 -0.9006
C -0.2531 1.2496 -1.6999
C 0.4231 2.3597 -2.4435
O 0.0138 0.0786 -1.7886
H 1.4367 -1.3811 0.0054
H 2.5553 -2.6267 0.6016
H 2.4699 -1.0466 1.4132
H 0.5496 -0.5749 2.7255
H -0.5990 -1.9075 2.9843
H -1.2586 -1.6127 0.4564
H -2.1701 -0.0945 -0.7308
H -2.7674 1.2588 0.2852
H 1.1735 1.9464 -3.1072
H 0.8839 3.0422 -1.7323
H -0.3149 2.9227 -3.0106

Harmonic vibrations (cm^-1): 36, 57, 63, 87, 99, 144, 176, 227, 246, 307, 358, 400, 469, 537, 557, 616, 682, 854, 891, 962, 1006, 1021, 1074, 1076, 1092, 1111, 1145, 1181, 1191, 1230, 1271, 1303, 1310, 1354, 1403, 1407, 1436, 1480, 1481, 1488, 1492, 1502, 1507, 1520, 1728, 1799, 3004, 3024, 3031, 3033, 3067, 3071, 3094, 3137, 3142, 3148, 3183
Zero-point energy: 109.1 kcal/mol
Entropy at 298.15 K (vibrations below 60 cm^-1 counted as 60): 450.2 J/(mol K)
Rotational constants (GHz): 2.298, 0.724, 0.594